# Conformers of OC/C=N\CC(F)F, computed (isolated molecules, atoms numbered as in the SMILES, hydrogens last, ±0.4 kJ/mol)

conformer	shape	relative energy (kJ/mol)
1	H9-O1-C2-C3 -66°; O1-C2-C3-N4 107°; C3-N4-C5-C6 -99°; N4-C5-C6-F7 -173°	0.00
2	H9-O1-C2-C3 72°; O1-C2-C3-N4 -177°; C3-N4-C5-C6 -134°; N4-C5-C6-F7 -172°	2.27
3	H9-O1-C2-C3 64°; O1-C2-C3-N4 55°; C3-N4-C5-C6 144°; N4-C5-C6-F7 173°	4.46
4	H9-O1-C2-C3 -66°; O1-C2-C3-N4 114°; C3-N4-C5-C6 -91°; N4-C5-C6-F7 -56°	7.76
5	H9-O1-C2-C3 -64°; O1-C2-C3-N4 -53°; C3-N4-C5-C6 -164°; N4-C5-C6-F7 -71°	8.50

15
OC/C=N\CC(F)F conformer 1, 0.00 kJ/mol
O -0.38 0.83 2.27
C 0.04 1.45 1.07
C 1.22 0.70 0.50
N 1.28 -0.07 -0.51
C 0.10 -0.30 -1.33
C -0.53 -1.60 -0.91
F -1.54 -1.92 -1.75
F -1.08 -1.46 0.34
H -0.72 -0.04 2.03
H 0.37 2.45 1.35
H -0.78 1.55 0.36
H 2.13 0.77 1.09
H -0.67 0.47 -1.28
H 0.41 -0.40 -2.36
H 0.17 -2.43 -0.87

15
OC/C=N\CC(F)F conformer 2, 2.27 kJ/mol
O -2.24 -1.49 1.61
C -1.07 -0.85 1.16
C -1.07 -0.69 -0.35
N -0.15 -0.21 -1.08
C 1.07 0.26 -0.46
C 1.41 1.60 -1.05
F 2.64 1.98 -0.63
F 0.53 2.54 -0.61
H -2.20 -2.42 1.37
H -0.17 -1.38 1.49
H -1.06 0.13 1.63
H -1.98 -1.03 -0.84
H 1.03 0.38 0.62
H 1.87 -0.43 -0.71
H 1.40 1.61 -2.14

15
OC/C=N\CC(F)F conformer 3, 4.46 kJ/mol
O 1.89 -0.35 1.25
C 0.67 0.10 1.81
C -0.03 1.13 0.95
N -0.36 1.00 -0.27
C -0.10 -0.25 -0.95
C -1.23 -0.51 -1.90
F -0.95 -1.59 -2.67
F -2.36 -0.80 -1.21
H 2.50 0.39 1.22
H 0.82 0.51 2.82
H 0.04 -0.79 1.91
H -0.26 2.08 1.42
H 0.82 -0.15 -1.54
H 0.02 -1.12 -0.30
H -1.45 0.34 -2.55

15
OC/C=N\CC(F)F conformer 4, 7.76 kJ/mol
O 0.40 -1.06 -2.22
C 1.02 -1.08 -0.94
C 1.33 0.33 -0.52
N 0.85 1.03 0.44
C -0.13 0.44 1.34
C -1.54 0.69 0.85
F -1.77 2.01 0.68
F -1.73 0.09 -0.37
H -0.46 -0.63 -2.11
H 0.41 -1.62 -0.22
H 1.96 -1.62 -1.07
H 2.02 0.85 -1.17
H -0.03 -0.64 1.48
H -0.04 0.92 2.31
H -2.29 0.29 1.53